Electron affinities of radicals, calculated (isolated molecules, 298.15 K, from a machine-learned potential, ±2 kJ/mol)

radical: anion | electron affinity (kJ/mol)
[C]#Cc1cnccc1Cl: [C-]#Cc1cnccc1Cl | 345
[C]#CCC=CCBr: [C-]#CCC=CCBr | 303
CS[CH]C(=O)ON=CB(O)O: CS[CH-]C(=O)ON=CB(O)O | 216
CSCC(=O)ON=CB([O])O: CSCC(=O)ON=CB([O-])O | 354
[C]#CC(C)C(=O)NC(COCO)OC(S)(Cl)n1nnnc1F: [C-]#CC(C)C(=O)NC(COCO)OC(S)(Cl)n1nnnc1F | 380
C#CC(C)C(=O)NC(COCO)OC([S])(Cl)n1nnnc1F: C#CC(C)C(=O)NC(COCO)OC([S-])(Cl)n1nnnc1F | 384
CCOC(=O)CO[O]: CCOC(=O)CO[O-] | 164
[NH]C(=O)N1CCN(N)CC1: [NH-]C(=O)N1CCN(N)CC1 | 264
[NH]N1CCN(C(N)=O)CC1: [NH-]N1CCN(C(N)=O)CC1 | 47
CCOC1CCCC1[S]: CCOC1CCCC1[S-] | 217
COC(=O)[CH]CCCN(C)C: COC(=O)[CH-]CCCN(C)C | 155
Clc1ccc2c(c1)[N]C(c1ccccc1)=N2: Clc1ccc2nc(-c3ccccc3)[n-]c2c1 | 328
CSC1CC([S])N(C=O)C1CO: CSC1CC([S-])N(C=O)C1CO | 297
[C]#Cc1conc1NC: [C-]#Cc1conc1NC | 322
C#Cc1conc1[N]C: C#Cc1conc1[N-]C | 209